# Reaction enthalpies from bond strengths, computed (gas phase, 298.15 K, bond dissociation enthalpies in kJ/mol, ±2 kJ/mol)

Sc1ccc(-c2ccccc2)o1 + CCl → C + Sc1ccc(-c2cccc(Cl)c2)o1
Broken: H-C in Sc1ccc(-c2ccccc2)o1 472, C-Cl in CCl 350
Formed: H-C in C 438, C-Cl in Sc1ccc(-c2cccc(Cl)c2)o1 405
ΔH = 822 - 843 = -21 kJ/mol